Conformers, calculated (isolated molecules, atoms numbered as in the SMILES, hydrogens last, machine-learned potential, ±0.4 kJ/mol):

**CCCCc1ccnnc1/N=C\c1ccc(N)cc1**

conformer  shape                                                                                               energy above the lowest (kJ/mol)
1          C1-C2-C3-C4 -177°; C2-C3-C4-C5 58°; C3-C4-C5-C6 -103°; N9-C10-N11-C12 84°; N11-C12-C13-C14 162°     0.00
2          C1-C2-C3-C4 -179°; C2-C3-C4-C5 -175°; C3-C4-C5-C6 -104°; N9-C10-N11-C12 -100°; N11-C12-C13-C14 24°  5.61
3          C1-C2-C3-C4 -179°; C2-C3-C4-C5 -63°; C3-C4-C5-C6 107°; N9-C10-N11-C12 97°; N11-C12-C13-C14 -19°     5.74

**CCCN(C(=O)n1ccnc1)[C@@H]1OCCCS1**

conformer  shape                                                                                                            energy above the lowest (kJ/mol)
1          C1-C2-C3-N4 -61°; C2-C3-N4-C5 -71°; C3-N4-C5-O6 -8°; N4-C5-N7-C8 158°; C3-N4-C12-O13 50°; N4 on C12 equatorial   0.00
2          C1-C2-C3-N4 -179°; C2-C3-N4-C5 73°; C3-N4-C5-O6 15°; N4-C5-N7-C8 -152°; C3-N4-C12-O13 70°; N4 on C12 equatorial  1.72
3          C1-C2-C3-N4 -61°; C2-C3-N4-C5 127°; C3-N4-C5-O6 11°; N4-C5-N7-C8 -152°; C3-N4-C12-O13 83°; N4 on C12 equatorial  2.78
4          C1-C2-C3-N4 -61°; C2-C3-N4-C5 94°; C3-N4-C5-O6 16°; N4-C5-N7-C8 39°; C3-N4-C12-O13 71°; N4 on C12 equatorial     4.65
5          C1-C2-C3-N4 -54°; C2-C3-N4-C5 -43°; C3-N4-C5-O6 156°; N4-C5-N7-C8 146°; C3-N4-C12-O13 57°; N4 on C12 equatorial  10.14

**CCCN(C)[C@@H](c1nnsn1)c1cnc(O)[nH]1**

conformer  shape                                                                                                                        energy above the lowest (kJ/mol)
1          C1-C2-C3-N4 54°; C2-C3-N4-C5 67°; C3-N4-C6-C7 59°; N4-C6-C7-N8 59°; N4-C6-C12-C13 122°                                       0.00
2          C1-C2-C3-N4 -59°; C2-C3-N4-C5 -75°; C3-N4-C6-C7 179°; N4-C6-C7-N8 -119°; N4-C6-C12-C13 129°                                  1.50
3          C1-C2-C3-N4 179°; C2-C3-N4-C5 -67°; C3-N4-C6-C7 52°; N4-C6-C7-N8 -117°; N4-C6-C12-C13 128°                                   3.24
4          C1-C2-C3-N4 -52°; C2-C3-N4-C5 169°; C3-N4-C6-C7 158°; N4-C6-C7-N8 -87°; N4-C6-C12-C13 90°; hydrogen bond N17-H···N11 2.30 Å  4.15
5          C1-C2-C3-N4 171°; C2-C3-N4-C5 64°; C3-N4-C6-C7 157°; N4-C6-C7-N8 85°; N4-C6-C12-C13 91°; hydrogen bond N17-H···N8 2.25 Å     4.41

**CCCN(C)[C@@]1(C(=O)O)CO[C@@H]2C[C@](F)(Br)O[C@@]21S(C)(=O)=O**

conformer  shape                                                                                                                       energy above the lowest (kJ/mol)
1          C1-C2-C3-N4 -177°; C2-C3-N4-C5 97°; C3-N4-C6-C7 49°; N4-C6-C7-O8 -89°; C6-C7-O9-H33 -178°                                   0.00
2          C1-C2-C3-N4 -170°; C2-C3-N4-C5 -65°; C3-N4-C6-C7 -48°; N4-C6-C7-O8 -60°; C6-C7-O9-H33 179°                                  0.86
3          C1-C2-C3-N4 173°; C2-C3-N4-C5 -52°; C3-N4-C6-C7 -171°; N4-C6-C7-O8 116°; C6-C7-O9-H33 -5°; hydrogen bond O9-H···O21 1.75 Å  6.39
4          C1-C2-C3-N4 -168°; C2-C3-N4-C5 -62°; C3-N4-C6-C7 50°; N4-C6-C7-O8 -140°; C6-C7-O9-H33 177°                                  7.84
5          C1-C2-C3-N4 55°; C2-C3-N4-C5 63°; C3-N4-C6-C7 -75°; N4-C6-C7-O8 76°; C6-C7-O9-H33 174°                                      11.77

**CCCN(C)[C@@]1(C(=O)O)CO[C@@H]2C[C@](F)(Br)O[C@]21S(C)(=O)=O**

conformer  shape                                                                                       energy above the lowest (kJ/mol)
1          C1-C2-C3-N4 -180°; C2-C3-N4-C5 -85°; C3-N4-C6-C7 58°; N4-C6-C7-O8 -78°; C6-C7-O9-H33 -176°  0.00
2          C1-C2-C3-N4 180°; C2-C3-N4-C5 -85°; C3-N4-C6-C7 63°; N4-C6-C7-O8 88°; C6-C7-O9-H33 175°     6.63
3          C1-C2-C3-N4 -176°; C2-C3-N4-C5 89°; C3-N4-C6-C7 -61°; N4-C6-C7-O8 87°; C6-C7-O9-H33 175°    9.92
4          C1-C2-C3-N4 60°; C2-C3-N4-C5 -97°; C3-N4-C6-C7 68°; N4-C6-C7-O8 89°; C6-C7-O9-H33 175°      14.72

**CCCN(C)[C@@]1(C(=O)O)CO[C@H]2C[C@@](F)(Br)O[C@@]21S(C)(=O)=O**

conformer  shape                                                                                                                     energy above the lowest (kJ/mol)
1          C1-C2-C3-N4 59°; C2-C3-N4-C5 69°; C3-N4-C6-C7 -72°; N4-C6-C7-O8 82°; C6-C7-O9-H33 176°                                    0.00
2          C1-C2-C3-N4 -172°; C2-C3-N4-C5 -77°; C3-N4-C6-C7 65°; N4-C6-C7-O8 98°; C6-C7-O9-H33 176°                                  2.05
3          C1-C2-C3-N4 -166°; C2-C3-N4-C5 -62°; C3-N4-C6-C7 52°; N4-C6-C7-O8 77°; C6-C7-O9-H33 -9°; hydrogen bond O9-H···O17 1.89 Å  3.84
4          C1-C2-C3-N4 176°; C2-C3-N4-C5 68°; C3-N4-C6-C7 -62°; N4-C6-C7-O8 101°; C6-C7-O9-H33 177°                                  6.23
5          C1-C2-C3-N4 -174°; C2-C3-N4-C5 -78°; C3-N4-C6-C7 60°; N4-C6-C7-O8 -65°; C6-C7-O9-H33 -176°                                9.78